Enthalpies of homolysis (computed, isolated molecules, 298.15 K, some bonds left out, from a machine-learned potential, ±2 kJ/mol):

**C#CCOC(=O)OCC1CO1**

| bond | radicals formed | enthalpy of homolysis (kJ/mol) |
| --- | --- | --- |
| C-C | [C]#C + [CH2]OC(=O)OCC1CO1 | 507.8 |
| C-O | C#C[CH2] + [O]C(=O)OCC1CO1 | 314.0 |
| C-O | C#CC[O] + O=[C]OCC1CO1 | 428.0 |
| C-O | C#CCO[C]=O + [O]CC1CO1 | 429.8 |
| C-O | C#CCOC([O])=O + [CH2]C1CO1 | 363.8 |
| C-C | C#CCOC(=O)O[CH2] + [CH]1CO1 | 399.5 |
| C-H | [C]#CCOC(=O)OCC1CO1 + hydrogen atom ([H]) | 559.5 |
| C-H | C#C[CH]OC(=O)OCC1CO1 + hydrogen atom ([H]) | 369.0 |
| C-H | C#CCOC(=O)O[CH]C1CO1 + hydrogen atom ([H]) | 404.9 |
| C-H | C#CCOC(=O)OC[C]1CO1 + hydrogen atom ([H]) | 433.8 |
| C-H | C#CCOC(=O)OCC1[CH]O1 + hydrogen atom ([H]) | 434.1 |

**CCc1cccc(S(=O)(=O)OC)c1**

| bond | radicals formed | enthalpy of homolysis (kJ/mol) |
| --- | --- | --- |
| C-C | methyl radical ([CH3]) + [CH2]c1cccc(S(=O)(=O)OC)c1 | 326.7 |
| C-C | ethyl radical ([CH2]C) + COS(=O)(=O)c1c[c]ccc1 | 432.3 |
| C-S | CCc1c[c]ccc1 + CO[S](=O)=O | 372.9 |
| O-S | CCc1cccc([S](=O)=O)c1 + methoxy radical (C[O]) | 336.0 |
| C-O | CCc1cccc(S([O])(=O)=O)c1 + methyl radical ([CH3]) | 362.7 |
| C-H | [CH2]Cc1cccc(S(=O)(=O)OC)c1 + hydrogen atom ([H]) | 427.0 |
| C-H | C[CH]c1cccc(S(=O)(=O)OC)c1 + hydrogen atom ([H]) | 366.3 |
| C-H | CCc1[c]ccc(S(=O)(=O)OC)c1 + hydrogen atom ([H]) | 472.4 |
| C-H | CCc1c[c]cc(S(=O)(=O)OC)c1 + hydrogen atom ([H]) | 473.3 |
| C-H | CCc1cc[c]c(S(=O)(=O)OC)c1 + hydrogen atom ([H]) | 481.1 |
| C-H | [CH2]OS(=O)(=O)c1cccc(CC)c1 + hydrogen atom ([H]) | 420.4 |
| C-H | CCc1[c]c(S(=O)(=O)OC)ccc1 + hydrogen atom ([H]) | 479.6 |

**CS(=O)CC(=O)C=C(O)CC(=O)O**

| bond | radicals formed | enthalpy of homolysis (kJ/mol) |
| --- | --- | --- |
| C-S | methyl radical ([CH3]) + O=[S]CC(=O)C=C(O)CC(=O)O | 227.7 |
| C-S | C[S]=O + [CH2]C(=O)C=C(O)CC(=O)O | 195.8 |
| C-C | [CH2]S(C)=O + O=[C]C=C(O)CC(=O)O | 364.8 |
| C-C | CS(=O)C[C]=O + [CH]=C(O)CC(=O)O | 458.3 |
| C-O | CS(=O)CC(=O)C=[C]CC(=O)O + hydroxyl radical ([OH]) | 494.3 |
| C-C | [CH2]C(O)=CC(=O)CS(C)=O + O=[C]O | 324.9 |
| C-O | CS(=O)CC(=O)C=C(O)C[C]=O + hydroxyl radical ([OH]) | 453.7 |
| C-H | [CH2]S(=O)CC(=O)C=C(O)CC(=O)O + hydrogen atom ([H]) | 421.2 |
| C-H | CS(=O)[CH]C(=O)C=C(O)CC(=O)O + hydrogen atom ([H]) | 393.2 |
| C-H | CS(=O)CC(=O)[C]=C(O)CC(=O)O + hydrogen atom ([H]) | 477.4 |
| O-H | CS(=O)CC(=O)C=C([O])CC(=O)O + hydrogen atom ([H]) | 383.2 |
| C-H | CS(=O)CC(=O)C=C(O)[CH]C(=O)O + hydrogen atom ([H]) | 358.4 |
| O-H | CS(=O)CC(=O)C=C(O)CC([O])=O + hydrogen atom ([H]) | 456.4 |

**COC(=O)C1CC(SC)OC1=O**

| bond | radicals formed | enthalpy of homolysis (kJ/mol) |
| --- | --- | --- |
| C-O | methyl radical ([CH3]) + CSC1CC(C([O])=O)C(=O)O1 | 376.9 |
| C-O | methoxy radical (C[O]) + CSC1CC([C]=O)C(=O)O1 | 427.9 |
| C-C | CO[C]=O + CSC1C[CH]C(=O)O1 | 362.0 |
| C-S | COC(=O)C1C[CH]OC1=O + C[S] | 305.2 |
| C-S | COC(=O)C1CC([S])OC1=O + methyl radical ([CH3]) | 319.3 |
| C-H | [CH2]OC(=O)C1CC(SC)OC1=O + hydrogen atom ([H]) | 418.8 |
| C-H | COC(=O)[C]1CC(SC)OC1=O + hydrogen atom ([H]) | 388.5 |
| C-H | COC(=O)C1[CH]C(SC)OC1=O + hydrogen atom ([H]) | 421.5 |
| C-H | COC(=O)C1C[C](SC)OC1=O + hydrogen atom ([H]) | 394.0 |
| C-H | [CH2]SC1CC(C(=O)OC)C(=O)O1 + hydrogen atom ([H]) | 399.9 |

**CCCC(N)C[N+](=O)[O-]**

| bond | radicals formed | enthalpy of homolysis (kJ/mol) |
| --- | --- | --- |
| C-C | methyl radical ([CH3]) + [CH2]CC(N)C[N+](=O)[O-] | 374.3 |
| C-C | ethyl radical ([CH2]C) + [CH2]C(N)C[N+](=O)[O-] | 376.0 |
| C-C | [CH2]CC + N[CH]C[N+](=O)[O-] | 333.5 |
| C-N | CCC[CH]C[N+](=O)[O-] + amino radical ([NH2]) | 360.5 |
| C-C | CCC[CH]N + [CH2][N+](=O)[O-] | 353.1 |
| C-H | [CH2]CCC(N)C[N+](=O)[O-] + hydrogen atom ([H]) | 425.5 |
| C-H | C[CH]CC(N)C[N+](=O)[O-] + hydrogen atom ([H]) | 411.2 |
| C-H | CC[CH]C(N)C[N+](=O)[O-] + hydrogen atom ([H]) | 418.1 |
| C-H | CCC[C](N)C[N+](=O)[O-] + hydrogen atom ([H]) | 369.9 |
| N-H | CCCC([NH])C[N+](=O)[O-] + hydrogen atom ([H]) | 426.7 |
| C-H | CCCC(N)[CH][N+](=O)[O-] + hydrogen atom ([H]) | 404.4 |
| C-N | [CH2]C(N)CCC + O=[N+][O-] | 262.6 |

**C=CCOC(=O)C(O)[N+](=O)[O-]**

| bond | radicals formed | enthalpy of homolysis (kJ/mol) |
| --- | --- | --- |
| C-C | vinyl radical ([CH]=C) + [CH2]OC(=O)C(O)[N+](=O)[O-] | 423.1 |
| C-O | allyl radical ([CH2]C=C) + [O]C(=O)C(O)[N+](=O)[O-] | 332.7 |
| C-O | C=CC[O] + O=[C]C(O)[N+](=O)[O-] | 430.4 |
| C-C | C=CCO[C]=O + O=[N+]([O-])[CH]O | 320.7 |
| C-O | C=CCOC(=O)[CH][N+](=O)[O-] + hydroxyl radical ([OH]) | 405.7 |
| C-H | [CH]=CCOC(=O)C(O)[N+](=O)[O-] + hydrogen atom ([H]) | 467.9 |
| C-H | C=[C]COC(=O)C(O)[N+](=O)[O-] + hydrogen atom ([H]) | 462.0 |
| C-H | C=C[CH]OC(=O)C(O)[N+](=O)[O-] + hydrogen atom ([H]) | 354.7 |
| C-H | C=CCOC(=O)[C](O)[N+](=O)[O-] + hydrogen atom ([H]) | 381.6 |
| O-H | C=CCOC(=O)C([O])[N+](=O)[O-] + hydrogen atom ([H]) | 465.0 |
| C-N | C=CCOC(=O)[CH]O + O=[N+][O-] | 183.4 |